Reaction thermochemistry (calculated, gas phase, 298.15 K, ±3 kJ/mol):

| reaction | type | heat of reaction (kJ/mol) | Gibbs energy of reaction (kJ/mol) |
| --- | --- | --- | --- |
| CC(=O)CC#CCN + methane, C -> aminomethylacetylene, C#CCN + 2-butanone, CCC(C)=O | exchange of groups with methane | 19 | 12 |
| CC(=O)CC#CCN + hydrogen, [H][H] -> CC(O)CC#CCN | hydrogenation of the C=O bond | -68 | -29 |
| CC(=O)CC#CCN + methane, C -> ethane, CC + NCC#CCC=O | exchange of groups with methane | 42 | 39 |
| CC(=O)CC#CCN + hydrogen cyanide, C#N -> CC(O)(C#N)CC#CCN | addition of hydrogen cyanide to the carbonyl group | -53 | -3 |
| CC(=O)CC#CCN + hydrogen, [H][H] -> CC(=O)CC=CCN | hydrogenation of the C#C bond to C=C | -169 | -130 |
| CC(=O)CC#CCN + chlorine, ClCl -> CC(=O)C(Cl)C#CCN + hydrogen chloride, Cl | chlorination of a saturated carbon | -105 | -104 |
| CC(=O)CC#CCN + hydroxylamine, NO -> CC(CC#CCN)=NO + water, O | oxime formation | -46 | -40 |
| CC(=O)CC#CCN + chlorine, ClCl -> NCC#CCC(=O)CCl + hydrogen chloride, Cl | chlorination of a saturated carbon | -104 | -100 |
| CC(=O)NCC#CCN + chlorine, ClCl -> NCC#CCNC(=O)CCl + hydrogen chloride, Cl | chlorination of a saturated carbon | -112 | -106 |
| CC(=O)NCC#CCN + water, O -> acetic acid, CC(=O)O + NCC#CCN | hydrolysis of the C(=O)-N bond | 19 | 17 |
| CC(=O)NCC#CCN + methane, C -> ethane, CC + NCC#CCNC=O | exchange of groups with methane | 37 | 37 |
| CC(=O)NCC#CCN + hydrogen, [H][H] -> CC(=O)NCC=CCN | hydrogenation of the C#C bond to C=C | -173 | -129 |
| CC(=O)NCC#CCN + methane, C -> CC#CCNC(C)=O + methylamine, CN | exchange of groups with methane | 12 | 2 |
| CC(=O)NCC#CCN + chlorine, ClCl -> CC(=O)NCC#CC(N)Cl + hydrogen chloride, Cl | chlorination of a saturated carbon | -131 | -127 |
| CC(=O)NCC#CCS + methane, C -> C#CCS + CCNC(C)=O | exchange of groups with methane | 18 | 12 |
| CC(=O)NCC#CCS + water, O -> acetic acid, CC(=O)O + NCC#CCS | hydrolysis of the C(=O)-N bond | 19 | 14 |
| CC(=O)NCC#CCS + chlorine, ClCl -> CC(=O)NC(Cl)C#CCS + hydrogen chloride, Cl | chlorination of a saturated carbon | -118 | -114 |
| CC(=O)NCC#CCS + methane, C -> ethane, CC + O=CNCC#CCS | exchange of groups with methane | 38 | 36 |
| CC(=O)NCC#CCS + chlorine, ClCl -> CC(=O)NCC#CC(S)Cl + hydrogen chloride, Cl | chlorination of a saturated carbon | -103 | -99 |
| CC(=O)NCC#CCS + hydrogen, [H][H] -> CC(=O)NCC=CCS | hydrogenation of the C#C bond to C=C | -180 | -136 |